**Computed conformers (isolated molecules, atoms numbered as in the SMILES, hydrogens last, machine-learned potential, ±0.004 eV)**

CS[C@H]1CCC[C@@H](C=O)C1

{"conformer": "1", "shape": "C1-S2-C3-C4 172°; C6-C7-C8-O9 126°; S2 on C3 equatorial; C8 on C7 equatorial", "relative_energy_ev": 0.000}
{"conformer": "2", "shape": "C1-S2-C3-C4 69°; C6-C7-C8-O9 -2°; S2 on C3 equatorial; C8 on C7 equatorial", "relative_energy_ev": 0.005}
{"conformer": "3", "shape": "C1-S2-C3-C4 168°; C6-C7-C8-O9 -124°; S2 on C3 equatorial; C8 on C7 equatorial", "relative_energy_ev": 0.015}
{"conformer": "4", "shape": "C1-S2-C3-C4 -59°; C6-C7-C8-O9 2°; S2 on C3 equatorial; C8 on C7 equatorial", "relative_energy_ev": 0.021}
{"conformer": "5", "shape": "C1-S2-C3-C4 -60°; C6-C7-C8-O9 -117°; S2 on C3 equatorial; C8 on C7 equatorial", "relative_energy_ev": 0.045}

CS[C@H]1CCC[C@H](Cc2ccccc2)C1

{"conformer": "1", "shape": "C1-S2-C3-C4 176°; C6-C7-C8-C9 175°; C7-C8-C9-C10 -69°; S2 on C3 axial; C8 on C7 equatorial", "relative_energy_ev": 0.000}
{"conformer": "2", "shape": "C1-S2-C3-C4 72°; C6-C7-C8-C9 62°; C7-C8-C9-C10 73°; S2 on C3 axial; C8 on C7 equatorial", "relative_energy_ev": 0.028}
{"conformer": "3", "shape": "C1-S2-C3-C4 68°; C6-C7-C8-C9 176°; C7-C8-C9-C10 -67°; S2 on C3 axial; C8 on C7 equatorial", "relative_energy_ev": 0.032}
{"conformer": "4", "shape": "C1-S2-C3-C4 163°; C6-C7-C8-C9 62°; C7-C8-C9-C10 -107°; S2 on C3 axial; C8 on C7 equatorial", "relative_energy_ev": 0.034}
{"conformer": "5", "shape": "C1-S2-C3-C4 71°; C6-C7-C8-C9 -64°; C7-C8-C9-C10 -91°; S2 on C3 axial; C8 on C7 equatorial", "relative_energy_ev": 0.055}

CS[C@H]1CCC[C@H](Cl)C1

{"conformer": "1", "shape": "C1-S2-C3-C4 166°; S2 on C3 equatorial; Cl8 on C7 axial", "relative_energy_ev": 0.000}
{"conformer": "2", "shape": "C1-S2-C3-C4 166°; S2 on C3 axial; Cl8 on C7 equatorial", "relative_energy_ev": 0.015}
{"conformer": "3", "shape": "C1-S2-C3-C4 71°; S2 on C3 axial; Cl8 on C7 equatorial", "relative_energy_ev": 0.023}
{"conformer": "4", "shape": "C1-S2-C3-C4 -94°; S2 on C3 axial; Cl8 on C7 equatorial", "relative_energy_ev": 0.206}
{"conformer": "5", "shape": "C1-S2-C3-C4 163°", "relative_energy_ev": 0.242}

CS[C@H]1CCC[C@@H](Cl)C1

{"conformer": "1", "shape": "C1-S2-C3-C4 169°; S2 on C3 equatorial; Cl8 on C7 equatorial", "relative_energy_ev": 0.000}
{"conformer": "2", "shape": "C1-S2-C3-C4 70°; S2 on C3 equatorial; Cl8 on C7 equatorial", "relative_energy_ev": 0.007}
{"conformer": "3", "shape": "C1-S2-C3-C4 -66°; S2 on C3 equatorial; Cl8 on C7 equatorial", "relative_energy_ev": 0.020}
{"conformer": "4", "shape": "C1-S2-C3-C4 79°; S2 on C3 axial; Cl8 on C7 axial", "relative_energy_ev": 0.137}
{"conformer": "5", "shape": "C1-S2-C3-C4 165°", "relative_energy_ev": 0.261}

CS[C@H]1CCC[C@H](OS(=O)(=O)O)C1

{"conformer": "1", "shape": "C1-S2-C3-C4 168°; C6-C7-O8-S9 145°; C7-O8-S9-O10 174°; O8-S9-O12-H25 -83°; S2 on C3 equatorial; O8 on C7 axial", "relative_energy_ev": 0.000}
{"conformer": "2", "shape": "C1-S2-C3-C4 70°; C6-C7-O8-S9 99°; C7-O8-S9-O10 -174°; O8-S9-O12-H25 82°; S2 on C3 equatorial; O8 on C7 axial", "relative_energy_ev": 0.008}
{"conformer": "3", "shape": "C1-S2-C3-C4 168°; C6-C7-O8-S9 97°; C7-O8-S9-O10 -40°; O8-S9-O12-H25 84°; S2 on C3 equatorial; O8 on C7 axial", "relative_energy_ev": 0.013}
{"conformer": "4", "shape": "C1-S2-C3-C4 71°; C6-C7-O8-S9 97°; C7-O8-S9-O10 -175°; O8-S9-O12-H25 83°; S2 on C3 axial; O8 on C7 equatorial", "relative_energy_ev": 0.036}
{"conformer": "5", "shape": "C1-S2-C3-C4 167°; C6-C7-O8-S9 101°; C7-O8-S9-O10 -176°; O8-S9-O12-H25 -136°; S2 on C3 equatorial; O8 on C7 axial", "relative_energy_ev": 0.050}